Bond dissociation enthalpies (calculated, isolated molecules, 298.15 K, machine-learned potential, ±0.5 kcal/mol):

O=[N+]([O-])c1cccnc1C(F)(F)F:

| bond | radicals formed | bond dissociation enthalpy (kcal/mol) |
| --- | --- | --- |
| C-F | O=[N+]([O-])c1cccnc1[C](F)F + [F] | 116.9 |
| C-H | O=[N+]([O-])c1[c]ccnc1C(F)(F)F + [H] | 115.6 |
| C-H | O=[N+]([O-])c1c[c]cnc1C(F)(F)F + [H] | 114.6 |
| C-H | O=[N+]([O-])c1cc[c]nc1C(F)(F)F + [H] | 109.1 |
| C-C | O=[N+]([O-])c1[c]nccc1 + F[C](F)F | 97.6 |
| C-N | O=[N+][O-] + FC(F)(F)c1[c]cccn1 | 64.4 |

O=[N+]([O-])c1cccnc1C1CC1:

| bond | radicals formed | bond dissociation enthalpy (kcal/mol) |
| --- | --- | --- |
| C-H | O=[N+]([O-])c1[c]ccnc1C1CC1 + [H] | 114.8 |
| C-H | O=[N+]([O-])c1c[c]cnc1C1CC1 + [H] | 114.5 |
| C-C | O=[N+]([O-])c1[c]nccc1 + [CH]1CC1 | 110.4 |
| C-H | O=[N+]([O-])c1cccnc1C1[CH]C1 + [H] | 109.1 |
| C-H | O=[N+]([O-])c1cc[c]nc1C1CC1 + [H] | 107.4 |
| C-H | O=[N+]([O-])c1cccnc1[C]1CC1 + [H] | 100.9 |
| C-N | O=[N+][O-] + [c]1cccnc1C1CC1 | 69.1 |

O=[N+]([O-])c1cccnc1Cc1ccccc1:

| bond | radicals formed | bond dissociation enthalpy (kcal/mol) |
| --- | --- | --- |
| C-H | O=[N+]([O-])c1[c]ccnc1Cc1ccccc1 + [H] | 114.9 |
| C-H | O=[N+]([O-])c1c[c]cnc1Cc1ccccc1 + [H] | 114.2 |
| C-H | O=[N+]([O-])c1cccnc1Cc1[c]cccc1 + [H] | 113.3 |
| C-H | O=[N+]([O-])c1cccnc1Cc1cc[c]cc1 + [H] | 113.0 |
| C-H | O=[N+]([O-])c1cccnc1Cc1c[c]ccc1 + [H] | 112.6 |
| C-H | O=[N+]([O-])c1cc[c]nc1Cc1ccccc1 + [H] | 108.0 |
| C-C | [CH2]c1ncccc1[N+](=O)[O-] + [c]1ccccc1 | 92.6 |
| C-C | O=[N+]([O-])c1[c]nccc1 + [CH2]c1ccccc1 | 87.8 |
| C-H | O=[N+]([O-])c1cccnc1[CH]c1ccccc1 + [H] | 83.6 |
| C-N | O=[N+][O-] + [c]1cccnc1Cc1ccccc1 | 70.0 |

O=[N+]([O-])c1cccnc1F:

| bond | radicals formed | bond dissociation enthalpy (kcal/mol) |
| --- | --- | --- |
| C-F | O=[N+]([O-])c1[c]nccc1 + [F] | 121.8 |
| C-H | O=[N+]([O-])c1[c]ccnc1F + [H] | 115.8 |
| C-H | O=[N+]([O-])c1c[c]cnc1F + [H] | 115.4 |
| C-H | O=[N+]([O-])c1cc[c]nc1F + [H] | 109.5 |
| C-N | O=[N+][O-] + Fc1[c]cccn1 | 67.0 |

O=[N+]([O-])c1ncccc1Br:

| bond | radicals formed | bond dissociation enthalpy (kcal/mol) |
| --- | --- | --- |
| C-H | O=[N+]([O-])c1nc[c]cc1Br + [H] | 114.3 |
| C-H | O=[N+]([O-])c1ncc[c]c1Br + [H] | 114.2 |
| C-H | O=[N+]([O-])c1n[c]ccc1Br + [H] | 110.1 |
| C-Br | O=[N+]([O-])c1[c]cccn1 + [Br] | 78.6 |
| C-N | O=[N+][O-] + Brc1[c]nccc1 | 62.2 |

O=[N+]([O-])c1ncccc1C(F)(F)F:

| bond | radicals formed | bond dissociation enthalpy (kcal/mol) |
| --- | --- | --- |
| C-F | O=[N+]([O-])c1ncccc1[C](F)F + [F] | 117.9 |
| C-H | O=[N+]([O-])c1nc[c]cc1C(F)(F)F + [H] | 115.0 |
| C-H | O=[N+]([O-])c1ncc[c]c1C(F)(F)F + [H] | 114.5 |
| C-H | O=[N+]([O-])c1n[c]ccc1C(F)(F)F + [H] | 109.8 |
| C-C | O=[N+]([O-])c1[c]cccn1 + F[C](F)F | 105.0 |
| C-N | O=[N+][O-] + FC(F)(F)c1[c]nccc1 | 60.3 |

O=[N+]([O-])c1ncccc1F:

| bond | radicals formed | bond dissociation enthalpy (kcal/mol) |
| --- | --- | --- |
| C-F | O=[N+]([O-])c1[c]cccn1 + [F] | 121.7 |
| C-H | O=[N+]([O-])c1ncc[c]c1F + [H] | 115.6 |
| C-H | O=[N+]([O-])c1nc[c]cc1F + [H] | 114.3 |
| C-H | O=[N+]([O-])c1n[c]ccc1F + [H] | 110.2 |
| C-N | O=[N+][O-] + Fc1[c]nccc1 | 61.2 |

O=[N+]([O-])c1ncccc1O:

| bond | radicals formed | bond dissociation enthalpy (kcal/mol) |
| --- | --- | --- |
| C-O | O=[N+]([O-])c1[c]cccn1 + [OH] | 117.4 |
| C-H | O=[N+]([O-])c1ncc[c]c1O + [H] | 115.3 |
| C-H | O=[N+]([O-])c1nc[c]cc1O + [H] | 113.8 |
| C-H | O=[N+]([O-])c1n[c]ccc1O + [H] | 109.5 |
| O-H | [O]c1cccnc1[N+](=O)[O-] + [H] | 98.0 |
| C-N | O=[N+][O-] + Oc1[c]nccc1 | 69.1 |